## Proton affinities of O=Cc1cccc(C=CCCc2ccccc2)c1, computed (isolated molecules, 298.15 K, from a machine-learned potential, ±0.7 kcal/mol)

ion formed	atom	proton affinity (kcal/mol)
[OH+]=Cc1cccc(C=CCCc2ccccc2)c1	O	211.1